## Bond dissociation enthalpy by substituent, computed (isolated molecules, 298.15 K, machine-learned potential, ±0.03 eV)

substituent,molecule,product,bond dissociation enthalpy (eV)
methylsulfonyl,CC(=O)NCC(N)CS(C)(=O)=O,CC(=O)NC[C](N)CS(C)(=O)=O + [H],3.717
chloro,CC(=O)NCC(N)CCl,CC(=O)NC[C](N)CCl + [H],3.731
methylthio,CSCC(N)CNC(C)=O,CSC[C](N)CNC(C)=O + [H],3.802
acetamido,CC(=O)NCC(N)CNC(C)=O,CC(=O)NC[C](N)CNC(C)=O + [H],3.809
acetoxy,CC(=O)NCC(N)COC(C)=O,CC(=O)NC[C](N)COC(C)=O + [H],3.843
fluoro,CC(=O)NCC(N)CF,CC(=O)NC[C](N)CF + [H],3.854
dimethylamino,CC(=O)NCC(N)CN(C)C,CC(=O)NC[C](N)CN(C)C + [H],3.889
phenyl,CC(=O)NCC(N)Cc1ccccc1,CC(=O)NC[C](N)Cc1ccccc1 + [H],3.891
aminomethyl,CC(=O)NCC(N)CCN,CC(=O)NC[C](N)CCN + [H],3.901
tert-butyl,CC(=O)NCC(N)CC(C)(C)C,CC(=O)NC[C](N)CC(C)(C)C + [H],3.931
carbamoyl,CC(=O)NCC(N)CC(N)=O,CC(=O)NC[C](N)CC(N)=O + [H],3.933
nitro,CC(=O)NCC(N)C[N+](=O)[O-],CC(=O)NC[C](N)C[N+](=O)[O-] + [H],3.938
trifluoromethyl,CC(=O)NCC(N)CC(F)(F)F,CC(=O)NC[C](N)CC(F)(F)F + [H],3.951
benzyl,CC(=O)NCC(N)CCc1ccccc1,CC(=O)NC[C](N)CCc1ccccc1 + [H],3.952
ethyl,CCCC(N)CNC(C)=O,CCC[C](N)CNC(C)=O + [H],3.952
cyano,CC(=O)NCC(N)CC#N,CC(=O)NC[C](N)CC#N + [H],3.960
amino,CC(=O)NCC(N)CN,CC(=O)NC[C](N)CN + [H],3.962
vinyl,C=CCC(N)CNC(C)=O,C=CC[C](N)CNC(C)=O + [H],3.963
formyl,CC(=O)NCC(N)CC=O,CC(=O)NC[C](N)CC=O + [H],3.971
H,CC(=O)NCC(C)N,C[C](N)CNC(C)=O + [H],3.973
ethynyl,C#CCC(N)CNC(C)=O,C#CC[C](N)CNC(C)=O + [H],3.979
methoxycarbonyl,COC(=O)CC(N)CNC(C)=O,COC(=O)C[C](N)CNC(C)=O + [H],3.982
methyl,CCC(N)CNC(C)=O,CC[C](N)CNC(C)=O + [H],3.983
hydroxymethyl,CC(=O)NCC(N)CCO,CC(=O)NC[C](N)CCO + [H],3.985
acetyl,CC(=O)CC(N)CNC(C)=O,CC(=O)C[C](N)CNC(C)=O + [H],3.987
isopropyl,CC(=O)NCC(N)CC(C)C,CC(=O)NC[C](N)CC(C)C + [H],3.995
methoxy,COCC(N)CNC(C)=O,COC[C](N)CNC(C)=O + [H],4.014
hydroxy,CC(=O)NCC(N)CO,CC(=O)NC[C](N)CO + [H],4.014
cyclopropyl,CC(=O)NCC(N)CC1CC1,CC(=O)NC[C](N)CC1CC1 + [H],4.019
carboxy,CC(=O)NCC(N)CC(=O)O,CC(=O)NC[C](N)CC(=O)O + [H],4.025